# Computed isomers (isolated molecules, 298.15 K, ±0.2 kcal/mol)

## C8H13OPS

isomer: relative enthalpy (kcal/mol)
- C=C[C@H](S/C=C/C=O)P(C)C: 0.0
- C=C[C@H](S/C=C\C=O)P(C)C: 1.8

## C11H12O

- CC(=O)C[C@H]1C=CC2=CC=C[C@H]21: 0.0
- CC(=O)C[C@H]1C=CC2=CC=C[C@@H]21: 1.4